Conformers of C=C[C@@H](C[C@H](C=C)C(=C)C)NC(C)=O (calculated, isolated molecules, atoms numbered as in the SMILES, hydrogens last, from a machine-learned potential, ±0.004 eV)

conformer	shape	energy above the lowest (eV)
1	C1-C2-C3-C4 119°; C2-C3-C4-C5 -169°; C3-C4-C5-C6 -170°; C4-C5-C6-C7 121°; C4-C5-C8-C9 30°	0.000
2	C1-C2-C3-C4 119°; C2-C3-C4-C5 -66°; C3-C4-C5-C6 -71°; C4-C5-C6-C7 -9°; C4-C5-C8-C9 99°	0.008
3	C1-C2-C3-C4 -133°; C2-C3-C4-C5 -63°; C3-C4-C5-C6 -57°; C4-C5-C6-C7 124°; C4-C5-C8-C9 16°	0.031
4	C1-C2-C3-C4 126°; C2-C3-C4-C5 -176°; C3-C4-C5-C6 179°; C4-C5-C6-C7 120°; C4-C5-C8-C9 -117°	0.034
5	C1-C2-C3-C4 -1°; C2-C3-C4-C5 -173°; C3-C4-C5-C6 -174°; C4-C5-C6-C7 -3°; C4-C5-C8-C9 67°	0.049